# Heats of reaction (computed, isolated molecules, 298.15 K, from a machine-learned potential, ±0.9 kcal/mol)

reaction	heat of reaction (kcal/mol)
COC(=O)c1cccc(C(=O)NC(Cl)OC(C)=O)c1 + hydrogen chloride (Cl) -> COC(=O)c1cccc(C(=O)NCOC(C)=O)c1 + chlorine (ClCl)	26.3
CC(=O)OCNC(=O)c1cccc(C(=O)O)c1 + methanol (CO) -> COC(=O)c1cccc(C(=O)NCOC(C)=O)c1 + water (O)	-5.1
ethane (CC) + COC(=O)c1cccc(C(=O)NCOC=O)c1 -> COC(=O)c1cccc(C(=O)NCOC(C)=O)c1 + methane (C)	-10.4
COC(=O)c1cccc(C(=O)NCOC(C)=O)c1Cl + hydrogen chloride (Cl) -> COC(=O)c1cccc(C(=O)NCOC(C)=O)c1 + chlorine (ClCl)	20.9
COC(=O)c1cccc(C(=O)NCOC(C)=O)c1[N+](=O)[O-] + water (O) -> COC(=O)c1cccc(C(=O)NCOC(C)=O)c1 + nitric acid (O[N+](=O)[O-])	20.0
CC(=O)OCNC(=O)c1cccc(C(=O)OCCl)c1 + hydrogen chloride (Cl) -> COC(=O)c1cccc(C(=O)NCOC(C)=O)c1 + chlorine (ClCl)	27.2
CC(=O)OCN + COC(=O)c1cccc(C(=O)O)c1 -> COC(=O)c1cccc(C(=O)NCOC(C)=O)c1 + water (O)	-4.4
acetic acid (CC(=O)O) + COC(=O)c1cccc(C(=O)NCO)c1 -> COC(=O)c1cccc(C(=O)NCOC(C)=O)c1 + water (O)	-2.2
CC(CC(=O)O)P(C)(C)=O + methanol (CO) -> COC(=O)CC(C)P(C)(C)=O + water (O)	-3.4
COC(=O)CC(C)P(C)(=O)CCl + hydrogen chloride (Cl) -> COC(=O)CC(C)P(C)(C)=O + chlorine (ClCl)	24.5
ethane (CC) + COC(=O)CCP(C)(C)=O -> COC(=O)CC(C)P(C)(C)=O + methane (C)	-2.8
COC(=O)CC(CCl)P(C)(C)=O + hydrogen chloride (Cl) -> COC(=O)CC(C)P(C)(C)=O + chlorine (ClCl)	28.1
Clc1ccc(-c2ncccc2C2CCC2)s1 + hydrogen chloride (Cl) -> c1csc(-c2ncccc2C2CCC2)c1 + chlorine (ClCl)	25.9
O=[N+]([O-])c1ccsc1-c1ncccc1C1CCC1 + water (O) -> c1csc(-c2ncccc2C2CCC2)c1 + nitric acid (O[N+](=O)[O-])	27.9
ClC1CCC1c1cccnc1-c1cccs1 + hydrogen chloride (Cl) -> c1csc(-c2ncccc2C2CCC2)c1 + chlorine (ClCl)	32.0
Clc1ccsc1-c1ncccc1C1CCC1 + hydrogen chloride (Cl) -> c1csc(-c2ncccc2C2CCC2)c1 + chlorine (ClCl)	27.9
CCCCc1cccnc1-c1cccs1 -> c1csc(-c2ncccc2C2CCC2)c1 + hydrogen ([H][H])	33.5
ClC1(c2cccnc2-c2cccs2)CCC1 + hydrogen chloride (Cl) -> c1csc(-c2ncccc2C2CCC2)c1 + chlorine (ClCl)	31.0
O=[N+]([O-])c1ccnc(-c2cccs2)c1C1CCC1 + water (O) -> c1csc(-c2ncccc2C2CCC2)c1 + nitric acid (O[N+](=O)[O-])	25.1
CCC(C)c1cccnc1-c1cccs1 -> c1csc(-c2ncccc2C2CCC2)c1 + hydrogen ([H][H])	33.2
acetylene (C#C) + Cc1cc(-c2ccccc2)oc1CO -> C#Cc1cc(-c2ccccc2)oc1CO + methane (C)	-8.2
C#Cc1cc(-c2ccccc2)oc1C=O + hydrogen ([H][H]) -> C#Cc1cc(-c2ccccc2)oc1CO	-15.9
C#Cc1cc(-c2cccc(Cl)c2)oc1CO + hydrogen chloride (Cl) -> C#Cc1cc(-c2ccccc2)oc1CO + chlorine (ClCl)	29.2
C#Cc1cc(-c2cccc([N+](=O)[O-])c2)oc1CO + water (O) -> C#Cc1cc(-c2ccccc2)oc1CO + nitric acid (O[N+](=O)[O-])	30.1
C#Cc1c(CO)oc(-c2ccccc2)c1[N+](=O)[O-] + water (O) -> C#Cc1cc(-c2ccccc2)oc1CO + nitric acid (O[N+](=O)[O-])	21.8
C#Cc1cc(-c2ccccc2)oc1C(O)Cl + hydrogen chloride (Cl) -> C#Cc1cc(-c2ccccc2)oc1CO + chlorine (ClCl)	31.4
C#Cc1c(CO)oc(-c2ccccc2)c1Cl + hydrogen chloride (Cl) -> C#Cc1cc(-c2ccccc2)oc1CO + chlorine (ClCl)	25.3